# Computed bond dissociation enthalpy by substituent (gas phase, 298.15 K, from a machine-learned potential, ±0.02 eV)

{"substituent": "cyano", "molecule": "N#CCCc1cccc(C(F)(F)F)c1", "product": "[CH2]C#N + [CH2]c1cccc(C(F)(F)F)c1", "bond_dissociation_enthalpy_ev": 3.079}
{"substituent": "cyclopropyl", "molecule": "FC(F)(F)c1cccc(CCC2CC2)c1", "product": "[CH2]c1cccc(C(F)(F)F)c1 + [CH2]C1CC1", "bond_dissociation_enthalpy_ev": 3.265}
{"substituent": "chloro", "molecule": "FC(F)(F)c1cccc(CCCl)c1", "product": "[CH2]c1cccc(C(F)(F)F)c1 + [CH2]Cl", "bond_dissociation_enthalpy_ev": 3.318}
{"substituent": "hydroxymethyl", "molecule": "OCCCc1cccc(C(F)(F)F)c1", "product": "[CH2]CO + [CH2]c1cccc(C(F)(F)F)c1", "bond_dissociation_enthalpy_ev": 3.415}
{"substituent": "fluoro", "molecule": "FCCc1cccc(C(F)(F)F)c1", "product": "[CH2]F + [CH2]c1cccc(C(F)(F)F)c1", "bond_dissociation_enthalpy_ev": 3.461}

{"substituent": "methyl", "molecule": "Cc1ccc(CN)[nH]1", "product": "CC1=CC=C(CN)[N]1 + [H]", "bond_dissociation_enthalpy_ev": 3.896}
{"substituent": "isopropyl", "molecule": "CC(C)c1ccc(CN)[nH]1", "product": "CC(C)C1=CC=C(CN)[N]1 + [H]", "bond_dissociation_enthalpy_ev": 3.918}
{"substituent": "tert-butyl", "molecule": "CC(C)(C)c1ccc(CN)[nH]1", "product": "CC(C)(C)C1=CC=C(CN)[N]1 + [H]", "bond_dissociation_enthalpy_ev": 3.922}
{"substituent": "aminomethyl", "molecule": "NCc1ccc(CN)[nH]1", "product": "NCC1=CC=C(CN)[N]1 + [H]", "bond_dissociation_enthalpy_ev": 3.986}
{"substituent": "carboxy", "molecule": "NCc1ccc(C(=O)O)[nH]1", "product": "NCC1=CC=C(C(=O)O)[N]1 + [H]", "bond_dissociation_enthalpy_ev": 4.279}

{"substituent": "2-thienyl", "molecule": "O=C(Cc1cccs1)NC[SiH3]", "product": "O=C(Cc1cccs1)N[CH][SiH3] + [H]", "bond_dissociation_enthalpy_ev": 3.818}
{"substituent": "mercapto", "molecule": "O=C(CS)NC[SiH3]", "product": "O=C(CS)N[CH][SiH3] + [H]", "bond_dissociation_enthalpy_ev": 3.821}
{"substituent": "acetoxy", "molecule": "CC(=O)OCC(=O)NC[SiH3]", "product": "CC(=O)OCC(=O)N[CH][SiH3] + [H]", "bond_dissociation_enthalpy_ev": 3.827}
{"substituent": "bromo", "molecule": "O=C(CBr)NC[SiH3]", "product": "O=C(CBr)N[CH][SiH3] + [H]", "bond_dissociation_enthalpy_ev": 3.839}
{"substituent": "formyl", "molecule": "O=CCC(=O)NC[SiH3]", "product": "O=CCC(=O)N[CH][SiH3] + [H]", "bond_dissociation_enthalpy_ev": 3.980}